Conformers (computed, isolated molecules, atoms numbered as in the SMILES, hydrogens last, ±0.1 kcal/mol)

C#C[C@@H]1[C@@H](NO)[C@@](CN)(OCc2csc(F)c2)NC[C@@H]1/C=N/O:

conformer,shape,ΔE (kcal/mol)
1,C3-C4-N5-O6 -150°; C4-N5-O6-H28 -134°; C4-C7-C8-N9 -57°; C7-C8-N9-H31 -157°; C4-C7-O10-C11 -180°; C2 on C3 equatorial; N5 on C4 equatorial; C8 on C7 equatorial; O10 on C7 axial; C21 on C20 axial,0.00
2,C3-C4-N5-O6 -78°; C4-N5-O6-H28 -123°; C4-C7-C8-N9 -71°; C7-C8-N9-H31 -109°; C4-C7-O10-C11 -179°; C2 on C3 equatorial; N5 on C4 equatorial; C8 on C7 equatorial; O10 on C7 axial; C21 on C20 axial,1.20
3,C3-C4-N5-O6 -73°; C4-N5-O6-H28 -122°; C4-C7-C8-N9 71°; C7-C8-N9-H31 75°; C4-C7-O10-C11 173°; C2 on C3 equatorial; N5 on C4 equatorial; C8 on C7 equatorial; O10 on C7 axial; C21 on C20 axial,2.08
4,C3-C4-N5-O6 -145°; C4-N5-O6-H28 -93°; C4-C7-C8-N9 69°; C7-C8-N9-H31 151°; C4-C7-O10-C11 -172°; C2 on C3 equatorial; N5 on C4 equatorial; C8 on C7 equatorial; O10 on C7 axial; C21 on C20 axial; hydrogen bond O6-H···N9 1.89 Å,4.33
5,C3-C4-N5-O6 -157°; C4-N5-O6-H28 -127°; C4-C7-C8-N9 -168°; C7-C8-N9-H31 53°; C4-C7-O10-C11 -155°; C2 on C3 equatorial; N5 on C4 equatorial; C8 on C7 equatorial; O10 on C7 axial; C21 on C20 axial,4.81

C#C[C@@H]1[C@@H](NO)[C@@](CN)(OCc2csc(F)c2)NC[C@@H]1/C=N\O:

conformer,shape,ΔE (kcal/mol)
1,C3-C4-N5-O6 -71°; C4-N5-O6-H28 123°; C4-C7-C8-N9 55°; C7-C8-N9-H31 -71°; C4-C7-O10-C11 180°; C2 on C3 axial; N5 on C4 axial; C8 on C7 axial; O10 on C7 equatorial; C21 on C20 equatorial,0.00
2,C3-C4-N5-O6 -72°; C4-N5-O6-H28 131°; C4-C7-C8-N9 58°; C7-C8-N9-H31 63°; C4-C7-O10-C11 -179°; C2 on C3 axial; N5 on C4 axial; C8 on C7 axial; O10 on C7 equatorial; C21 on C20 equatorial,1.17
3,C3-C4-N5-O6 -73°; C4-N5-O6-H28 131°; C4-C7-C8-N9 -166°; C7-C8-N9-H31 -77°; C4-C7-O10-C11 176°; C2 on C3 axial; N5 on C4 axial; C8 on C7 axial; O10 on C7 equatorial; C21 on C20 equatorial,3.18
4,C3-C4-N5-O6 -149°; C4-N5-O6-H28 -83°; C4-C7-C8-N9 58°; C7-C8-N9-H31 -178°; C4-C7-O10-C11 180°; C2 on C3 axial; N5 on C4 axial; C8 on C7 axial; O10 on C7 equatorial; C21 on C20 equatorial; hydrogen bond O6-H···O10 2.07 Å,3.28
5,C3-C4-N5-O6 -153°; C4-N5-O6-H28 -56°; C4-C7-C8-N9 44°; C7-C8-N9-H31 146°; C4-C7-O10-C11 177°; C2 on C3 axial; N5 on C4 axial; C8 on C7 axial; O10 on C7 equatorial; C21 on C20 equatorial; hydrogen bond O6-H···O10 1.94 Å,4.17